## Electron affinities of radicals (calculated, gas phase, 298.15 K, from a machine-learned potential, ±3 kJ/mol)

| radical | anion | electron affinity (kJ/mol) |
| --- | --- | --- |
| c1cc2nc(C[N]c3nnc[nH]3)cnc2nn1 | c1cc2nc(C[N-]c3nnc[nH]3)cnc2nn1 | 265 |
| C1=NN=C(NCc2cnc3nnccc3n2)[N]1 | c1cc2nc(CNc3nnc[n-]3)cnc2nn1 | 297 |
| C1=Nc2ccncc2[N]1 | c1cc2nc[n-]c2cn1 | 337 |